Geometry (computed, isolated molecules, Å, at the energy minimum):

47
C16H25N3O2S
H 1.627 1.746 -0.928
H -2.368 -0.454 1.558
N 5.076 1.644 1.811
H -0.577 1.207 1.743
C 6.182 2.374 2.001
N 7.163 2.980 2.151
H 3.506 3.078 1.705
H 1.188 2.405 0.653
H -3.462 -3.614 -1.441
N 3.671 -0.161 2.652
C -4.057 -0.824 -3.435
C 4.656 0.834 2.988
C 2.584 0.506 1.983
C -0.580 0.514 0.898
H 2.187 1.243 2.699
H 0.893 -0.435 -0.353
H -4.166 1.336 -3.761
H -1.252 -0.577 -1.529
H -2.025 -2.655 0.563
C 0.855 0.259 0.490
H -3.041 -0.815 -3.833
C 1.632 1.547 0.142
H 3.506 0.498 0.078
C -3.364 -0.851 -1.076
C -1.350 -0.746 1.291
H 4.415 2.805 0.208
H -4.723 -1.229 -4.197
O 1.575 -0.380 1.574
S -3.588 0.913 -1.470
H 5.550 0.364 3.387
C 2.999 1.228 0.715
C -1.903 -1.355 -1.128
C -4.464 0.584 -3.034
H 4.070 -0.856 2.030
C -4.080 -1.667 -2.164
H -5.107 -1.894 -1.873
H -5.538 0.657 -2.870
H -3.261 -3.423 -3.196
H -0.394 -2.258 0.072
H -3.794 -1.042 -0.095
H -1.080 1.031 0.073
H 4.229 1.494 3.749
C -3.207 -2.907 -2.238
O -1.882 -2.424 -2.083
C -1.389 -1.835 0.219
C 3.984 2.315 1.079
H -0.899 -1.163 2.192

Structure: N#CN1CN[C@@H]2O[C@@H](CCC[C@H]3OC[C@@H]4CCS[C@@H]43)C[C@H]2C1

47
C16H25N3O2S
H -2.010 -2.887 -1.891
N -0.517 -1.402 2.657
H 1.033 -3.176 1.715
H 0.263 -0.442 4.341
S 1.254 1.355 -1.227
C 1.145 -2.257 1.136
C -0.921 2.691 -0.574
O -1.088 -2.227 0.501
H 3.195 -1.945 1.806
N 1.805 -1.146 3.139
H 2.380 -0.491 1.193
H -1.462 1.165 -3.433
C -1.687 -0.159 -1.762
H -0.473 -3.308 -2.617
C 0.178 3.572 -0.022
H 0.394 4.381 -0.722
C -2.227 3.164 -1.166
H 1.393 2.121 1.060
H 0.239 -0.883 -2.417
C -0.318 2.039 -1.804
H -1.073 -1.211 -3.515
C 1.122 -2.567 -0.350
H -1.505 -0.146 -0.689
C 2.737 -0.610 3.936
C -0.160 -1.504 1.259
C 2.242 -1.424 1.754
H -0.095 2.824 -2.531
H 0.491 0.467 2.824
H 2.338 3.160 -0.010
C 0.474 -0.539 3.280
C 1.393 2.635 0.099
H -2.090 4.072 -1.761
H -1.432 -0.978 2.757
H -0.503 -3.987 -0.357
H -0.058 4.012 0.946
C -0.364 -2.919 -0.548
H -0.030 -0.497 0.815
C -0.951 -2.617 -1.917
C -1.497 1.229 -2.343
H 1.768 -3.394 -0.638
H 1.401 -1.684 -0.925
O -2.627 2.071 -2.005
H -2.737 -0.426 -1.897
C -0.807 -1.194 -2.455
N 3.549 -0.169 4.642
H -1.140 1.902 0.153
H -3.020 3.330 -0.440

Structure: N#CN1CN[C@@H]2O[C@@H](CCC[C@H]3OC[C@@H]4CCS[C@H]43)C[C@H]2C1

19
C6H10FNO
H 0.869 -1.331 1.036
C -0.285 1.103 0.391
N -1.783 -0.804 0.434
C 0.566 -1.192 -0.005
C -0.858 -1.688 -0.138
H 1.180 -1.844 -0.621
H 2.403 0.661 0.925
H -1.973 0.782 -0.927
C -1.698 0.619 0.119
F -3.085 -1.214 0.147
O -1.166 -2.760 -0.593
H 0.509 0.382 -1.452
C 0.732 0.278 -0.385
H -0.220 2.156 0.114
H 2.279 1.792 -0.424
H -2.421 1.128 0.752
H 2.871 0.152 -0.698
H -0.074 1.031 1.460
C 2.155 0.749 -0.134

Structure: C[C@@H]1CCN(F)C(=O)C1